Enthalpies of isomers (calculated, gas phase, 298.15 K, ±0.012 eV)

C15H17FO

isomer	relative enthalpy (eV)
C=C[C@H](OC/C=C/c1ccc(F)cc1)C(=C)C	0.000
C=C[C@H](OC/C=C\c1ccc(F)cc1)C(=C)C	0.052

C8H12NOP

isomer	relative enthalpy (eV)
CP(C)[N@]1C[C@H]1c1ccco1	0.000
CP(C)[N@]1C[C@@H]1c1ccco1	0.074

C12H16N2O3S2

isomer	relative enthalpy (eV)
CS(=O)(=O)[C@H]1SCC[C@@H]1/N=N/Cc1cccc(O)c1	0.000
CS(=O)(=O)[C@H]1SCC[C@H]1/N=N/Cc1cccc(O)c1	0.037